Geometry, computed (isolated molecules, Å, at the energy minimum):

CCOC(=O)[C@]1(NO)SC[C@](N)(CO)[C@@H]2CCOC[C@H]2S1, C12H22N2O5S2:

43
C12H22N2O5S2
C 0.19 0.77 -0.97
H 2.16 3.97 -0.13
S -0.23 -2.48 0.10
H -0.27 -0.65 1.70
O -2.29 -0.50 0.68
H 3.97 -0.11 0.56
H 3.79 -1.13 -0.70
O 0.48 3.21 -0.94
H 1.57 -2.06 -1.42
C 0.02 2.11 -1.69
C -3.39 0.25 1.25
O -2.47 -3.64 -1.43
H 1.77 -1.59 2.19
C 1.46 -2.01 -0.34
H -1.04 2.29 -1.89
N -1.70 -2.66 -2.14
O 0.40 -0.03 2.02
C 2.13 1.83 0.16
H 2.22 0.49 -1.50
N 3.47 -0.94 0.24
H -0.46 0.76 -0.09
H -1.87 -4.39 -1.40
C 1.66 0.57 -0.56
H 3.20 1.78 0.38
H -2.03 1.44 2.42
H 1.59 1.93 1.11
H 2.39 0.06 2.22
C 1.66 -0.59 1.74
C 2.02 -0.71 0.25
C -2.51 -0.99 -0.54
C -1.27 -1.66 -1.16
H 2.42 3.03 -1.61
C -2.90 0.81 2.57
H -3.70 1.40 3.02
H -2.63 0.01 3.25
H -3.66 1.04 0.55
H 0.55 2.08 -2.66
S -0.41 -0.44 -2.18
C 1.86 3.07 -0.66
H 2.04 -2.82 0.09
O -3.54 -0.88 -1.14
H -4.23 -0.42 1.36
H -2.41 -2.21 -2.71

Rotational constants (GHz): 0.353, 0.237, 0.212

CCOC(=O)[C@]1(NO)SC[C@@](N)(CO)[C@H]2CCOC[C@H]2S1, C12H22N2O5S2:

43
C12H22N2O5S2
C -2.29 -0.42 2.99
H -2.19 1.95 -1.33
H -1.42 -1.00 3.34
H -0.87 2.41 2.39
H -3.13 -0.66 3.65
O -3.49 -0.62 -2.67
C 1.57 -0.90 0.06
H 1.24 -3.71 0.61
C -2.61 -0.74 1.53
S 0.50 -0.84 1.50
H -3.56 -1.50 -0.86
O 3.67 -0.13 -0.68
C -1.93 0.29 0.62
H -3.69 -0.71 1.37
H 4.06 1.39 -2.85
H -1.26 -1.51 -2.28
C -3.35 -0.52 -1.28
O 2.53 1.24 0.70
N 2.25 -2.19 0.16
H 3.36 2.42 -1.59
H -0.71 1.37 -1.73
O 1.35 -3.23 -0.21
S 0.75 -0.61 -1.56
C -0.96 -1.14 -1.30
H 5.06 2.62 -2.05
O -2.04 0.97 3.15
H 0.02 1.29 0.58
H 2.97 -2.21 -0.56
C 2.63 0.21 0.10
C -1.94 -0.04 -0.88
H 5.57 0.34 -1.14
H -4.09 0.19 -0.86
H -0.96 -1.97 -0.60
C 4.26 1.89 -1.90
N -1.70 1.15 -1.71
H -2.28 -1.75 1.29
H 0.02 1.14 3.25
H -3.00 0.14 -3.02
C -0.55 0.62 1.22
H -2.51 1.21 0.72
C -0.80 1.33 2.56
H 4.85 1.37 0.11
C 4.68 0.89 -0.85

Rotational constants (GHz): 0.372, 0.206, 0.178

CCOC(=O)[C@H]1[C@H](C)C[C@H]1S(C)(=O)=O, C9H16O4S:

30
C9H16O4S
C -1.16 -2.84 -0.24
H 1.27 2.37 1.64
H 0.16 0.17 1.82
C -1.67 1.10 2.49
H -2.35 1.90 2.18
C 0.24 -3.39 -0.37
H -1.68 -2.84 -1.20
C -0.90 -0.54 -0.62
C 1.87 0.82 -2.45
O 2.90 2.00 -0.39
H -1.31 1.34 3.49
C 0.30 2.24 1.17
H 0.81 -2.81 -1.08
H 1.01 0.21 -2.72
C -0.51 0.97 1.53
C 0.32 1.79 -0.31
O 1.92 -0.26 -0.08
H 0.75 -3.36 0.59
H 1.84 1.80 -2.92
H -1.79 1.32 -0.21
H -1.75 -3.40 0.49
H 0.14 2.55 -1.07
C -0.84 0.82 0.03
S 1.88 1.04 -0.70
H 0.20 -4.43 -0.70
H -0.29 3.15 1.28
H 2.80 0.31 -2.69
O -0.79 -0.72 -1.81
O -1.14 -1.50 0.28
H -2.23 0.17 2.55

Rotational constants (GHz): 0.791, 0.561, 0.403

CCOC(=O)[C@H]1[C@@H](C)C[C@H]1S(C)(=O)=O, C9H16O4S:

30
C9H16O4S
H -2.44 -1.33 -2.16
O -1.78 -0.08 1.20
O 3.59 -0.92 0.80
H 1.76 -1.56 -2.49
C 2.57 1.26 -0.13
H 3.20 1.85 0.54
H -0.65 -2.05 0.55
H 1.62 1.74 -0.31
O -0.53 1.10 -0.24
H 1.07 0.03 -2.05
H -1.33 -1.21 -3.53
C -1.47 1.73 2.78
C 1.27 -1.28 -0.30
H 1.66 -2.28 -0.11
H -1.35 1.02 3.59
C -0.27 -1.28 -0.11
H -0.35 -2.66 -1.77
C -1.46 -0.96 -2.47
C -2.35 1.15 1.70
S 2.32 -0.26 0.73
C -0.35 -1.57 -1.65
H -0.49 1.98 2.38
H 3.11 1.06 -1.06
H -2.47 1.84 0.86
O 1.59 0.02 1.93
C 1.09 -1.03 -1.81
H -3.33 0.87 2.08
H -1.93 2.64 3.17
C -0.84 0.05 0.27
H -1.46 0.13 -2.38

Rotational constants (GHz): 0.767, 0.572, 0.388

CCOC(=O)[C@H]1C[C@@H](C#N)S[C@@H](Nc2ccccc2)C1, C15H18N2O2S:

38
C15H18N2O2S
C -2.25 1.39 1.03
C 0.82 -1.72 3.35
H -1.53 -0.97 2.22
S 0.75 -2.08 0.71
N 0.50 -1.48 -1.86
H 2.65 -2.14 -5.81
H -0.14 1.42 0.92
H -3.70 3.53 1.35
H 5.05 -1.62 -2.30
C -0.93 0.65 0.92
H 1.42 -0.21 2.06
H -1.67 -0.86 -0.42
H -0.79 0.40 3.05
C 0.61 -0.94 2.13
H -1.03 0.57 -1.22
H 3.02 -1.41 -0.93
H 0.62 -1.89 -4.45
C -3.47 2.97 2.26
H -3.01 3.30 4.33
C -3.26 3.88 3.44
C 2.93 -1.53 -2.00
C 4.00 -1.89 -4.15
H -0.35 -1.43 -2.40
H 1.28 -0.10 -0.52
C -0.74 -0.23 2.16
C 0.46 -0.82 -0.59
H -4.17 4.43 3.64
C 2.74 -1.97 -4.74
N 0.96 -2.32 4.32
O -3.20 1.21 0.30
C 1.59 -1.83 -3.98
H -2.46 4.59 3.25
C -0.87 -0.12 -0.39
C 1.67 -1.60 -2.60
O -2.23 2.26 2.04
C 4.08 -1.67 -2.78
H 4.89 -1.99 -4.74
H -4.26 2.25 2.42

Rotational constants (GHz): 0.501, 0.145, 0.121

CCOC(=O)[C@@H]1C[C@H](C#N)S[C@@H](Nc2ccccc2)C1, C15H18N2O2S:

38
C15H18N2O2S
O 1.82 -1.18 2.86
C -2.33 0.01 -2.02
N 3.94 0.06 -2.62
H -4.89 -1.91 -3.14
H 0.28 -1.00 0.87
H 2.59 0.97 0.52
C 1.72 0.07 -1.23
C 1.11 -0.08 2.57
H -3.34 1.74 -4.75
C 2.95 0.06 -2.02
H 1.47 -0.98 4.89
H 0.26 2.05 1.12
C -3.33 0.95 -4.00
C -4.19 -1.09 -3.10
H 1.14 -0.81 -1.50
H 3.88 -0.63 5.47
C 2.27 -1.30 4.23
C 3.52 -0.48 4.45
C 0.76 -0.04 1.10
C -0.67 1.20 -0.61
H -4.97 -0.13 -4.86
H -1.09 0.99 1.48
C -0.22 1.11 0.84
H 4.31 -0.78 3.76
N -1.38 0.00 -0.99
C 2.04 0.06 0.27
H 2.46 -2.36 4.36
O 0.81 0.76 3.38
H 2.68 -0.80 0.49
C -4.23 -0.09 -4.07
H -1.29 2.09 -0.74
H -1.68 -0.54 -0.20
H 3.32 0.58 4.32
H -3.21 -1.83 -1.35
C -3.24 -1.04 -2.09
H -1.66 1.83 -2.98
S 0.76 1.53 -1.71
C -2.37 1.01 -2.99

Rotational constants (GHz): 0.522, 0.158, 0.134